# Geometry (computed, gas phase, Å, at the energy minimum)

26
C10H14OS
C 0.4504 -1.3723 -2.0536
C -0.2998 1.9567 3.3714
C 1.6172 -1.3763 -3.0327
S -2.6084 0.9180 4.3344
H -2.0501 -0.5115 1.8124
O -0.2875 -0.4969 0.0336
C -1.2781 0.2181 2.0124
C 0.7474 -0.3976 -0.9331
H -0.7806 -0.0331 -3.2156
H 1.6084 1.3733 0.6270
H 1.4245 -2.0609 -3.8573
C -0.8545 -1.0199 -2.7537
H 1.7103 -0.6273 -0.4668
H 0.3571 -2.3653 -1.6066
H 1.7659 -0.3813 -3.4568
C -0.2266 0.3389 1.1016
H -3.2737 -0.0829 3.7506
H -1.6862 -1.0052 -2.0529
H 1.5213 2.7879 2.6316
H 0.7886 0.6238 -1.3283
H -0.3251 2.5828 4.2520
H -1.0770 -1.7412 -3.5395
H 2.5460 -1.6809 -2.5504
C -1.3135 1.0210 3.1421
C 0.7348 2.0667 2.4590
C 0.7891 1.2656 1.3192
SMILES: CC(C)COc1cccc(S)c1

28
C9H17NO
N 0.4048 0.1940 -1.5723
C 0.1497 1.9846 0.0248
H -2.2679 0.3781 -1.1718
H 1.7224 -1.9728 -0.4742
H -1.9153 -1.9614 0.7912
H 2.3704 -2.0442 1.1414
H 0.8202 2.5732 -0.5985
H -1.0139 -1.9120 -0.7052
C -1.3415 2.1719 -0.3394
H 2.5198 0.2666 0.1797
H 0.2179 -3.2922 0.9538
H -1.4444 2.5342 -1.3599
H 0.3337 2.2641 1.0637
H -1.8113 2.9073 0.3118
H 0.1312 -1.9912 2.1269
C -2.0001 0.7763 -0.1943
H -2.9037 0.8024 0.4138
C 0.3918 0.4884 -0.1285
H 1.3781 1.2368 -2.8189
C 1.5885 -0.1065 0.6051
O 1.6610 0.6527 -2.1134
C -0.9891 -1.5971 0.3426
C 1.5478 -1.6366 0.5524
C -0.9121 -0.0837 0.4435
H 0.4700 -0.8104 -1.6921
H -0.8760 0.1627 1.5122
C 0.2203 -2.2062 1.0577
H 1.5475 0.2210 1.6476
SMILES: ON[C@]12CCCC[C@@H]1CCC2

22
C9H8O5
H -1.1519 -2.0908 -3.0834
H -0.2855 2.1334 -0.6634
H -2.3180 -0.0208 -3.7672
C -0.4930 1.2140 -1.1943
C 1.3430 0.9596 2.4157
C -0.0736 -1.1548 -1.4898
H 0.4363 -2.0450 -1.1560
C -1.3875 1.1871 -2.2587
H 2.2521 1.4227 0.8699
C 0.5281 0.0410 1.5106
H 0.3319 -0.6062 3.7764
H -0.4927 0.4385 1.5155
O 1.0749 0.0757 0.2181
O 0.5329 -2.3491 1.3462
O 2.2647 1.6831 1.8065
H -1.8907 2.0951 -2.5579
C 0.1484 0.0401 -0.8244
C -0.9670 -1.1666 -2.5556
C -1.6244 -0.0022 -2.9392
C 0.4426 -1.3965 2.0621
O 0.1958 -1.4821 3.3669
O 1.1332 1.0240 3.6020
SMILES: O=C(O)C(Oc1ccccc1)C(=O)O

28
C10H13N3S2
H 0.8483 -1.1455 -5.2963
C 0.6704 -1.0278 -4.2379
C 0.8257 0.1791 -3.5981
H -1.5244 -1.6507 0.1062
C 0.5043 0.5847 3.2462
C 0.1383 0.9368 0.7166
H -2.9068 -1.1842 1.1275
H 1.0032 2.3305 -2.2112
N 0.1931 -0.8561 -1.5306
H -1.6670 0.3585 3.3799
H 1.1332 1.0720 -4.1245
C 0.5675 0.2251 -2.2224
H 1.3415 -0.1096 3.1483
C -0.7623 -0.2414 3.4665
H 1.5075 1.9716 1.9672
H 0.5877 -0.0458 0.5788
N 0.5316 1.8786 -0.3227
C 0.2663 -2.1076 -3.4564
S -0.8866 -1.6736 2.3632
S -1.6704 0.7033 0.5774
C -1.8402 -1.0480 0.9550
H 0.6893 1.1714 4.1498
C 0.7067 1.5300 -1.5344
N 0.0409 -2.0235 -2.1471
H -0.7450 -0.6735 4.4665
C 0.5046 1.5490 2.0640
H 0.1136 -3.0892 -3.8817
H -0.1711 2.3858 2.2503
SMILES: C(=N/[C@H]1CCCSCS1)/c1cccnn1

24
C8H12OS3
H 2.7509 1.9020 -1.2444
S 2.1692 -0.3954 -1.6654
C -1.6424 -2.2720 0.8375
C 1.5652 1.3452 0.4201
C -0.0163 1.2650 2.3213
H -0.7086 -2.8068 1.0365
O -1.9802 -2.3416 -0.5316
S 0.4438 0.1968 -2.5551
H 3.5505 0.7551 -0.1604
H 0.5916 3.0690 -0.4218
H -1.7743 0.0406 -1.8303
H -1.1670 -2.2743 -2.3734
C -0.9425 -1.8941 -1.3785
C 0.6295 2.3426 0.3759
H -1.0856 3.0004 1.6179
H -1.5325 -1.2408 1.1832
S 1.3330 0.3456 1.8025
H -2.4510 -2.7446 1.3877
C -0.8526 -0.3780 -1.4219
H -0.5295 1.0062 3.2319
H -0.6839 0.0550 -0.4385
H 0.0180 -2.3110 -1.0578
C -0.2799 2.2987 1.4688
C 2.5944 1.0366 -0.6044
SMILES: COCCSSCc1cccs1

33
C11H21N
H -3.1356 0.4303 2.2992
H 0.0095 -0.8457 -1.9377
H 1.1989 1.4191 -1.9329
H -1.8718 -1.3408 2.5831
C -2.9663 0.4833 1.2254
C 1.0704 0.0432 -0.2956
C -0.3640 2.1044 -0.6230
C 2.9122 -1.6776 0.3192
C -1.5995 -1.4231 1.5326
C -0.0820 -0.7930 -0.8483
H -1.3466 1.0845 -2.2425
H -0.5148 2.2559 0.4477
C -1.4438 -0.1739 -0.5288
H -2.4522 1.6894 -1.0344
C -1.4797 1.2172 -1.1653
H -2.9934 1.5307 0.9373
C 2.3976 -0.6019 -0.5926
H -0.4035 3.0851 -1.1001
H -0.0108 -1.8189 -0.4875
H -2.2317 -0.7961 -0.9911
H 1.7930 2.0709 -0.4143
C 1.0009 1.4629 -0.8558
H 2.6204 -0.7231 -1.6467
H 3.4524 -2.5077 -0.1094
H -3.7958 -0.0384 0.7208
C 3.5694 -0.3218 0.3017
H -2.2807 -2.1473 1.0570
H -0.5887 -1.8195 1.4820
H 4.5507 -0.2422 -0.1402
H 0.9569 0.0995 0.7928
H 2.3057 -1.9245 1.1793
N -1.6742 -0.1075 0.9194
H 3.3971 0.3267 1.1487
SMILES: CN(C)[C@H]1CCC[C@H](C2CC2)C1